**Computed tautomeric equilibria (isolated molecules, 298.15 K, ±2 kJ/mol)**

tautomer A         tautomer B         ΔH (A to B) (kJ/mol)  ΔG (A to B) (kJ/mol)
CSCC(=O)C=CCC(C)C  CSCC(O)=CC=CC(C)C  24                    25
CSCC(=O)C=CCC(C)C  CSC=C(O)C=CCC(C)C  23                    24
CSCC(=O)C=CCC(C)C  CSC=C(O)CC=CC(C)C  37                    39
CSCC(=O)C=CCC(C)C  CSCC(=O)CC=CC(C)C  10                    11
CSCC(=O)C=CCC1CC1  CSCC(O)=CC=CC1CC1  33                    36
CSCC(=O)C=CCC1CC1  CSC=C(O)CC=CC1CC1  31                    31
CSCC(=O)C=CCC1CC1  CSC=C(O)C=CCC1CC1  22                    22
CSCC(=O)C=CCC1CC1  CSCC(=O)CC=CC1CC1  12                    12
CSCC(=O)C=CCC=O    CSCC(O)=CC=CC=O    -2                    -1
CSCC(=O)C=CCC=O    CSCC(=O)CC=CC=O    -9                    -11
CSCC(=O)C=CCC=O    CSC=C(O)CC=CC=O    17                    16
CSCC(=O)C=CCC=O    CSCC(=O)C=CC=CO    10                    9